**Computed reaction thermochemistry (gas phase, 298.15 K, ±0.7 kcal/mol)**

| reaction | type | ΔH (kcal/mol) |
| --- | --- | --- |
| NC(=O)CCC(=O)C1CC1 + ClCl -> NC(=O)C(Cl)CC(=O)C1CC1 + Cl | chlorination of a saturated carbon | -27.2 |
| NC(=O)CCC(=O)C1CC1 + C#N -> N#CC(O)(CCC(N)=O)C1CC1 | addition of hydrogen cyanide to the carbonyl group | -10.0 |
| NC(=O)CCC(=O)S + ClCl -> NC(=O)C(Cl)CC(=O)S + Cl | chlorination of a saturated carbon | -27.5 |
| NC(=O)CCC(=O)S + ClCl -> NC(=O)CC(Cl)C(=O)S + Cl | chlorination of a saturated carbon | -25.9 |
| NC(=O)CCC(=O)c1ccc(C(F)(F)F)cc1 + CN -> CN=C(CCC(N)=O)c1ccc(C(F)(F)F)cc1 + O | imine formation with methylamine | -0.5 |
| NC(=O)CCC(=O)c1ccc(C(F)(F)F)cc1 + O[N+](=O)[O-] -> NC(=O)CCC(=O)c1ccc(C(F)(F)F)c([N+](=O)[O-])c1 + O | nitration of the aromatic ring with nitric acid | -21.0 |
| NC(=O)CCC(N)=O + O -> N + NC(=O)CCC(=O)O | hydrolysis of the C(=O)-N bond | 1.8 |
| NC(=O)CCC(N)=O + C -> CCCC(N)=O + NC=O | exchange of groups with methane | 11.1 |
| NCC(=O)CCC(=O)Cl + O -> NCC(=O)CCC(=O)O + Cl | hydrolysis of the acyl chloride | -9.8 |
| NCC(=O)CCC(=O)Cl + O -> NCC(O)(O)CCC(=O)Cl | hydration of the carbonyl group | -8.1 |
| Nc1ccc(C(=O)CCC(=O)F)cc1 + [H][H] -> Nc1ccc(C(O)CCC(=O)F)cc1 | hydrogenation of the C=O bond | -11.1 |
| Nc1ccc(C(=O)CCC(=O)F)cc1 + ClCl -> Nc1ccc(C(=O)CC(Cl)C(=O)F)cc1 + Cl | chlorination of a saturated carbon | -24.6 |
| O=C(Br)CCC(=O)c1ccc(C(F)(F)F)cc1 + CN -> CN=C(CCC(=O)Br)c1ccc(C(F)(F)F)cc1 + O | imine formation with methylamine | -1.0 |
| O=C(Br)CCC(=O)c1ccc(C(F)(F)F)cc1 + C -> Cc1ccc(C(F)(F)F)cc1 + O=CCCC(=O)Br | exchange of groups with methane | 9.2 |
| O=C(CCC(=O)C(F)F)c1ccc(Cl)cc1 + O -> O=C(CCC(O)(O)c1ccc(Cl)cc1)C(F)F | hydration of the carbonyl group | -4.0 |
| O=C(CCC(=O)C(F)F)c1ccc(Cl)cc1 + C -> CC(F)F + O=CCCC(=O)c1ccc(Cl)cc1 | exchange of groups with methane | 0.7 |